Computed forces (±0.009 eV/Å), one bond to hydrogen stretched or pressed. Atoms in the order of the SMILES, hydrogens last

molecule,bond,relaxed length (Å),length (Å),"force on H, away from its neighbour (eV/Å)",energy above the relaxed shape (eV)
CP(C)[C@H]1CC[C@H](CC(=O)O)C1,C6–H22,1.09,1.31,-3.89,0.52
C=C[C@H](C#CC)OC/C=C\c1ccco1,C6–H21,1.10,1.00,3.75,0.15
COC[SiH2]O,C1–H6,1.09,1.31,-3.77,0.51